## Computed reaction energies (isolated molecules, 298.15 K, from a machine-learned potential, ±0.7 kcal/mol)

reaction: type; reaction enthalpy (kcal/mol); Gibbs energy of reaction (kcal/mol); log10 K
- NC(=O)CC1CO1 + water, O → ammonia, N + carboxymethyloxirane, O=C(O)CC1CO1: hydrolysis of the C(=O)-N bond; 2.7; 2.5; -1.8
- NC(=O)CC1CO1 + chlorine, ClCl → NC(=O)C(Cl)C1CO1 + hydrogen chloride, Cl: chlorination of a saturated carbon; -26.3; -25.6; 18.8
- NC(=O)C[N+](=O)[O-] + chlorine, ClCl → NC(=O)C(Cl)[N+](=O)[O-] + hydrogen chloride, Cl: chlorination of a saturated carbon; -21.0; -20.5; 15.0
- NC(=O)C[N+](=O)[O-] + methane, C → acetamide, CC(N)=O + nitromethane, C[N+](=O)[O-]: exchange of groups with methane; 0.9; -3.0; 2.2
- NC(=O)Cc1ccc(C(F)(F)F)cc1 + water, O → ammonia, N + O=C(O)Cc1ccc(C(F)(F)F)cc1: hydrolysis of the C(=O)-N bond; 2.0; 2.3; -1.7
- NC(=O)Cc1ccc(C(F)(F)F)cc1 + methane, C → acetamide, CC(N)=O + Cc1ccc(C(F)(F)F)cc1: exchange of groups with methane; 2.2; -1.8; 1.3
- NC(=O)Cc1ccc(Cl)cc1 + methane, C → acetamide, CC(N)=O + Cc1ccc(Cl)cc1: exchange of groups with methane; 2.6; -1.1; 0.8
- NC(=O)Cc1ccc(Cl)cc1 + water, O → ammonia, N + O=C(O)Cc1ccc(Cl)cc1: hydrolysis of the C(=O)-N bond; 2.1; 2.4; -1.8
- NC(=O)Cc1ccc(N)cc1 + nitric acid, O[N+](=O)[O-] → NC(=O)Cc1ccc(N)c([N+](=O)[O-])c1 + water, O: nitration of the aromatic ring with nitric acid; -31.3; -29.5; 21.6
- NC(=O)Cc1ccc(N)cc1 + chlorine, ClCl → NC(=O)Cc1ccc(N)c(Cl)c1 + hydrogen chloride, Cl: chlorination of the aromatic ring; -30.3; -29.5; 21.6
- NC(=O)Cc1cccs1 + methane, C → 2-ethylthiophene, CCc1cccs1 + formamide, NC=O: exchange of groups with methane; 8.7; 6.4; -4.7
- NC(=O)Cc1cccs1 + methane, C → acetamide, CC(N)=O + 2-methylthiophene, Cc1cccs1: exchange of groups with methane; 2.8; -0.7; 0.5
- NC(=O)Cc1ccncc1 + chlorine, ClCl → NC(=O)Cc1ccnc(Cl)c1 + hydrogen chloride, Cl: chlorination of the aromatic ring; -30.9; -30.3; 22.2
- NC(=O)Cc1ccncc1 + nitric acid, O[N+](=O)[O-] → NC(=O)Cc1ccnc([N+](=O)[O-])c1 + water, O: nitration of the aromatic ring with nitric acid; -29.1; -27.7; 20.3
- C#CCC(=O)N(C)C + methane, C → ethylacetylene, C#CCC + N,N-dimethylformamide, CN(C)C=O: exchange of groups with methane; 4.2; 2.3; -1.7
- C#CCC(=O)N(C)C + chlorine, ClCl → C#CCC(=O)N(C)CCl + hydrogen chloride, Cl: chlorination of a saturated carbon; -31.2; -30.4; 22.3
- C#CCC(=O)N(C)CC + methane, C → propyne, C#CC + CCN(C)C(C)=O: exchange of groups with methane; 0.3; -1.2; 0.9
- C#CCC(=O)N(C)CC + water, O → carboxymethylacetylene, C#CCC(=O)O + CCNC: hydrolysis of the C(=O)-N bond; 7.4; 5.9; -4.3
- C#CCC(=O)N(C)CC#C + chlorine, ClCl → C#CCC(=O)N(C)C(Cl)C#C + hydrogen chloride, Cl: chlorination of a saturated carbon; -27.8; -26.7; 19.6
- C#CCC(=O)N(C)CC#C + hydrogen, [H][H] → C#CCN(C)C(=O)CC=C: hydrogenation of the C#C bond to C=C; -41.1; -32.2; 23.6
- C#CCC(=O)N(C)CC(=O)O + chlorine, ClCl → C#CCC(=O)N(CCl)CC(=O)O + hydrogen chloride, Cl: chlorination of a saturated carbon; -29.5; -29.2; 21.4
- C#CCC(=O)N(C)CC(=O)O + methane, C → ethylacetylene, C#CCC + CN(C=O)CC(=O)O: exchange of groups with methane; 4.7; 1.8; -1.4
- C#CCC(=O)N(C)CC(C)(C)C + chlorine, ClCl → C#CCC(=O)N(C)CC(C)(C)CCl + hydrogen chloride, Cl: chlorination of a saturated carbon; -30.0; -29.0; 21.3
- C#CCC(=O)N(C)CC(C)(C)C + methane, C → acetylene, C#C + CCC(=O)N(C)CC(C)(C)C: exchange of groups with methane; 5.4; 5.1; -3.7